# Heats of reaction, calculated (isolated molecules, 298.15 K, ±0.7 kcal/mol)

reaction	reaction enthalpy (kcal/mol)
C=Cc1ccc(NC(C)=O)s1 + chlorine, ClCl -> C=Cc1cc(Cl)c(NC(C)=O)s1 + hydrogen chloride, Cl	-29.6
C=Cc1ccc(NC(C)=O)s1 + nitric acid, O[N+](=O)[O-] -> C=Cc1sc(NC(C)=O)cc1[N+](=O)[O-] + water, O	-28.4
C=Cc1ccc(S)s1 + bromine, BrBr -> Sc1ccc(C(Br)CBr)s1	-24.7
C=Cc1ccc(S)s1 + chlorine, ClCl -> C=Cc1cc(Cl)c(S)s1 + hydrogen chloride, Cl	-27.3